Conformers (calculated, gas phase, atoms numbered as in the SMILES, hydrogens last, machine-learned potential, ±0.4 kJ/mol)

**CS(=O)(=O)[C@@H](CO)Cc1ccc(Cl)cc1**

| conformer | shape | relative energy (kJ/mol) |
| --- | --- | --- |
| 1 | C1-S2-C5-C6 70°; S2-C5-C6-O7 72°; C5-C6-O7-H22 -57°; S2-C5-C8-C9 173°; C5-C8-C9-C10 92°; hydrogen bond O7-H···O4 2.02 Å | 0.00 |
| 2 | C1-S2-C5-C6 -174°; S2-C5-C6-O7 76°; C5-C6-O7-H22 -61°; S2-C5-C8-C9 178°; C5-C8-C9-C10 -85°; hydrogen bond O7-H···O3 2.09 Å | 2.95 |
| 3 | C1-S2-C5-C6 -75°; S2-C5-C6-O7 75°; C5-C6-O7-H22 -173°; S2-C5-C8-C9 167°; C5-C8-C9-C10 98° | 6.14 |
| 4 | C1-S2-C5-C6 -177°; S2-C5-C6-O7 77°; C5-C6-O7-H22 -61°; S2-C5-C8-C9 81°; C5-C8-C9-C10 52°; hydrogen bond O7-H···O3 2.11 Å | 8.37 |
| 5 | C1-S2-C5-C6 70°; S2-C5-C6-O7 -71°; C5-C6-O7-H22 -177°; S2-C5-C8-C9 168°; C5-C8-C9-C10 106° | 9.94 |

**CS(=O)(=O)C[C@@H](CO)c1ccc(N)cc1**

| conformer | shape | relative energy (kJ/mol) |
| --- | --- | --- |
| 1 | C1-S2-C5-C6 80°; S2-C5-C6-C7 169°; C5-C6-C7-O8 -176°; C6-C7-O8-H24 -56°; C5-C6-C9-C10 116° | 0.00 |
| 2 | C1-S2-C5-C6 54°; S2-C5-C6-C7 54°; C5-C6-C7-O8 44°; C6-C7-O8-H24 -85°; C5-C6-C9-C10 -74°; hydrogen bond O8-H···O4 2.02 Å | 0.74 |
| 3 | C1-S2-C5-C6 79°; S2-C5-C6-C7 166°; C5-C6-C7-O8 -57°; C6-C7-O8-H24 -69°; C5-C6-C9-C10 118° | 0.78 |
| 4 | C1-S2-C5-C6 -50°; S2-C5-C6-C7 -59°; C5-C6-C7-O8 72°; C6-C7-O8-H24 -76°; C5-C6-C9-C10 -125°; hydrogen bond O8-H···O3 1.86 Å | 3.67 |
| 5 | C1-S2-C5-C6 173°; S2-C5-C6-C7 70°; C5-C6-C7-O8 -79°; C6-C7-O8-H24 70°; C5-C6-C9-C10 -65°; hydrogen bond O8-H···O4 1.92 Å | 4.50 |

**C[S@@](=O)[C@@H](CO)CC=O**

| conformer | shape | relative energy (kJ/mol) |
| --- | --- | --- |
| 1 | C1-S2-C4-C5 -175°; S2-C4-C5-O6 75°; C4-C5-O6-H16 -52°; S2-C4-C7-C8 98°; C4-C7-C8-O9 -1°; hydrogen bond O6-H···O3 2.01 Å | 0.00 |
| 2 | C1-S2-C4-C5 79°; S2-C4-C5-O6 -135°; C4-C5-O6-H16 -56°; S2-C4-C7-C8 174°; C4-C7-C8-O9 4°; hydrogen bond O6-H···O9 2.01 Å | 9.80 |
| 3 | C1-S2-C4-C5 -69°; S2-C4-C5-O6 -66°; C4-C5-O6-H16 52°; S2-C4-C7-C8 153°; C4-C7-C8-O9 -5°; hydrogen bond O6-H···O3 1.92 Å | 12.10 |
| 4 | C1-S2-C4-C5 172°; S2-C4-C5-O6 -177°; C4-C5-O6-H16 -175°; S2-C4-C7-C8 100°; C4-C7-C8-O9 -2° | 12.28 |
| 5 | C1-S2-C4-C5 126°; S2-C4-C5-O6 -62°; C4-C5-O6-H16 77°; S2-C4-C7-C8 70°; C4-C7-C8-O9 25° | 13.02 |

**C[S@@](=O)[C@H](CO)CC=O**

| conformer | shape | relative energy (kJ/mol) |
| --- | --- | --- |
| 1 | C1-S2-C4-C5 -106°; S2-C4-C5-O6 61°; C4-C5-O6-H16 -74°; S2-C4-C7-C8 -68°; C4-C7-C8-O9 0°; hydrogen bond O6-H···O3 1.96 Å | 0.00 |
| 2 | C1-S2-C4-C5 -74°; S2-C4-C5-O6 -71°; C4-C5-O6-H16 61°; S2-C4-C7-C8 -163°; C4-C7-C8-O9 8°; hydrogen bond O6-H···O3 1.95 Å | 2.95 |
| 3 | C1-S2-C4-C5 -154°; S2-C4-C5-O6 76°; C4-C5-O6-H16 -60°; S2-C4-C7-C8 -169°; C4-C7-C8-O9 -124°; hydrogen bond O6-H···O3 1.96 Å | 13.55 |
| 4 | C1-S2-C4-C5 -162°; S2-C4-C5-O6 74°; C4-C5-O6-H16 -55°; S2-C4-C7-C8 -98°; C4-C7-C8-O9 117°; hydrogen bond O6-H···O3 1.93 Å | 13.74 |
| 5 | C1-S2-C4-C5 -153°; S2-C4-C5-O6 75°; C4-C5-O6-H16 -59°; S2-C4-C7-C8 -158°; C4-C7-C8-O9 120°; hydrogen bond O6-H···O3 1.94 Å | 14.64 |

**C[S@@](=O)[C@@H](CO)CCl**

| conformer | shape | relative energy (kJ/mol) |
| --- | --- | --- |
| 1 | C1-S2-C4-C5 -169°; S2-C4-C5-O6 75°; C4-C5-O6-H15 -57°; S2-C4-C7-Cl8 177°; hydrogen bond O6-H···O3 1.98 Å | 0.00 |
| 2 | C1-S2-C4-C5 -77°; S2-C4-C5-O6 -72°; C4-C5-O6-H15 61°; S2-C4-C7-Cl8 51°; hydrogen bond O6-H···O3 1.92 Å | 0.89 |
| 3 | C1-S2-C4-C5 -73°; S2-C4-C5-O6 -70°; C4-C5-O6-H15 58°; S2-C4-C7-Cl8 159°; hydrogen bond O6-H···O3 1.94 Å | 2.87 |
| 4 | C1-S2-C4-C5 -70°; S2-C4-C5-O6 -71°; C4-C5-O6-H15 57°; S2-C4-C7-Cl8 -87°; hydrogen bond O6-H···O3 1.95 Å | 5.44 |
| 5 | C1-S2-C4-C5 59°; S2-C4-C5-O6 34°; C4-C5-O6-H15 62°; S2-C4-C7-Cl8 -73° | 5.48 |

**C[S@@](=O)[C@H](CO)CCl**

| conformer | shape | relative energy (kJ/mol) |
| --- | --- | --- |
| 1 | C1-S2-C4-C5 -80°; S2-C4-C5-O6 -72°; C4-C5-O6-H15 64°; S2-C4-C7-Cl8 -71°; hydrogen bond O6-H···O3 1.95 Å | 0.00 |
| 2 | C1-S2-C4-C5 -138°; S2-C4-C5-O6 -54°; C4-C5-O6-H15 82°; S2-C4-C7-Cl8 -168°; hydrogen bond O6-H···O3 2.26 Å | 5.30 |
| 3 | C1-S2-C4-C5 -155°; S2-C4-C5-O6 77°; C4-C5-O6-H15 -60°; S2-C4-C7-Cl8 64°; hydrogen bond O6-H···O3 1.96 Å | 6.42 |
| 4 | C1-S2-C4-C5 64°; S2-C4-C5-O6 -88°; C4-C5-O6-H15 -81°; S2-C4-C7-Cl8 -174° | 9.40 |
| 5 | C1-S2-C4-C5 -63°; S2-C4-C5-O6 86°; C4-C5-O6-H15 174°; S2-C4-C7-Cl8 -168° | 12.52 |